Reaction enthalpies from bond strengths (calculated, gas phase, 298.15 K, bond dissociation enthalpies in kJ/mol, ±1.9 kJ/mol):

CC#CCC(O)CO + [H][H] -> C + C#CCC(O)CO
Broken: C-C in CC#CCC(O)CO 526.5, H-H in [H][H] 435.4
Formed: C-H in C 438.0, C-H in C#CCC(O)CO 557.4
ΔH = 961.9 - 995.4 = -33.5 kJ/mol